**Computed enthalpies of isomers (isolated molecules, 298.15 K, from a machine-learned potential, ±0.013 eV)**

C13H19BN2O4

isomer: relative enthalpy (eV)
C[C@H]1C[C@H](B(O)O)O[C@H](C)[C@@H]1NC(=O)c1cccnc1: 0.000
C[C@H]1C[C@H](B(O)O)O[C@H](C)[C@H]1NC(=O)c1cccnc1: 0.069
C[C@H]1C[C@H](B(O)O)O[C@@H](C)[C@@H]1NC(=O)c1cccnc1: 0.247
C[C@H]1C[C@H](B(O)O)O[C@@H](C)[C@H]1NC(=O)c1cccnc1: 0.275

C11H15N3O6S

COC(=O)[C@]1(NC(=O)c2c[nH]c(S(C)(=O)=O)n2)C[C@H]1CO: 0.000
COC(=O)[C@]1(NC(=O)c2c[nH]c(S(C)(=O)=O)n2)C[C@@H]1CO: 0.016

C11H12O4

CC(=O)CC(=O)/C=C/[C@H](O)c1ccco1: 0.000
CC(=O)CC(=O)/C=C\[C@H](O)c1ccco1: 0.093